**Computed proton affinities (gas phase, 298.15 K, ±0.5 kcal/mol)**

COC1CC(CN)CO1:

ion formed,atom,proton affinity (kcal/mol)
COC1CC(C[NH3+])CO1,N,230.7

NC(=O)c1ccc(Cc2ccccc2)nc1:

ion formed,atom,proton affinity (kcal/mol)
NC(=O)c1ccc(Cc2ccccc2)[nH+]c1,N,229.1
NC(=[OH+])c1ccc(Cc2ccccc2)nc1,O,210.8

C=CCP(C)NCN1CC(N)SC1(Cl)C#N:

ion formed,atom,proton affinity (kcal/mol)
C=CC[PH+](C)NCN1CC(N)SC1(Cl)C#N,P,232.5
C=CCP(C)[NH2+]CN1CC(N)SC1(Cl)C#N,N,223.6
C=CCP(C)NCN1CC([NH3+])SC1(Cl)C#N,N,222.0
C=CCP(C)NC[NH+]1CC(N)SC1(Cl)C#N,N,213.8

C#CC1CCCCC1N:

ion formed,atom,proton affinity (kcal/mol)
C#CC1CCCCC1[NH3+],N,224.0

CS(=O)C(CC(C)(C)C)C(=O)O:

ion formed,atom,proton affinity (kcal/mol)
CS(=[OH+])C(CC(C)(C)C)C(=O)O,O,213.5

CC(=O)SCc1ccc(N)cc1:

ion formed,atom,proton affinity (kcal/mol)
CC(=O)SCc1ccc([NH3+])cc1,N,212.3
CC(=[OH+])SCc1ccc(N)cc1,O,205.6
CC(=O)[SH+]Cc1ccc(N)cc1,S,196.7

CC(C)(C)C1CCC(c2ccc(C#N)cc2)C1=O:

ion formed,atom,proton affinity (kcal/mol)
CC(C)(C)C1CCC(c2ccc(C#N)cc2)C1=[OH+],O,200.8
CC(C)(C)C1CCC(c2ccc(C#[NH+])cc2)C1=O,N,198.1

ON=CC1CCNC1:

ion formed,atom,proton affinity (kcal/mol)
ON=CC1CC[NH2+]C1,N,231.3

CC(C)(C)c1nc(N)cs1:

ion formed,atom,proton affinity (kcal/mol)
CC(C)(C)c1[nH+]c(N)cs1,N,225.2
CC(C)(C)c1nc([NH3+])cs1,N,211.0

COC(=O)c1csc(N(C)C)n1:

ion formed,atom,proton affinity (kcal/mol)
COC(=O)c1csc(N(C)C)[nH+]1,N,231.5
COC(=[OH+])c1csc(N(C)C)n1,O,217.2
COC(=O)c1csc([NH+](C)C)n1,N,210.9
C[OH+]C(=O)c1csc(N(C)C)n1,O,199.3

CS(=O)CC[Si](C)(C)C:

ion formed,atom,proton affinity (kcal/mol)
CS(=[OH+])CC[Si](C)(C)C,O,218.0

NCc1cc2ccc(CO)cc2o1:

ion formed,atom,proton affinity (kcal/mol)
[NH3+]Cc1cc2ccc(CO)cc2o1,N,219.7